Calculated enthalpies of homolysis (gas phase, 298.15 K, some bonds left out, ±0.02 eV)

**CC(=O)CNC(CCO)C(=O)O**

| bond | radicals formed | enthalpy of homolysis (eV) |
| --- | --- | --- |
| C-C | CC(=O)CN[CH]C(=O)O + [CH2]CO | 3.111 |
| C-C | C[C]=O + [CH2]NC(CCO)C(=O)O | 3.367 |
| C-N | CC(=O)C[NH] + O=C(O)[CH]CCO | 3.367 |
| C-N | [CH2]C(C)=O + [NH]C(CCO)C(=O)O | 3.391 |
| C-H | CC(=O)[CH]NC(CCO)C(=O)O + [H] | 3.477 |
| C-H | CC(=O)CN[C](CCO)C(=O)O + [H] | 3.524 |
| C-C | CC(=O)CN[CH]CCO + O=[C]O | 3.670 |
| C-C | [CH3] + O=[C]CNC(CCO)C(=O)O | 3.708 |
| C-C | [CH2]C(NCC(C)=O)C(=O)O + [CH2]O | 3.879 |
| C-H | CC(=O)CNC(C[CH]O)C(=O)O + [H] | 4.049 |
| C-O | [CH2]CC(NCC(C)=O)C(=O)O + [OH] | 4.155 |
| C-H | [CH2]C(=O)CNC(CCO)C(=O)O + [H] | 4.170 |
| N-H | CC(=O)C[N]C(CCO)C(=O)O + [H] | 4.275 |
| C-H | CC(=O)CNC([CH]CO)C(=O)O + [H] | 4.325 |
| O-H | CC(=O)CNC(CC[O])C(=O)O + [H] | 4.637 |
| C-O | CC(=O)CNC([C]=O)CCO + [OH] | 4.716 |

**CC(=O)CNC(OC(C)=O)C(=O)O**

| bond | radicals formed | enthalpy of homolysis (eV) |
| --- | --- | --- |
| C-O | CC(=O)CN[CH]C(=O)O + CC([O])=O | 3.046 |
| C-C | C[C]=O + [CH2]NC(OC(C)=O)C(=O)O | 3.367 |
| C-H | CC(=O)[CH]NC(OC(C)=O)C(=O)O + [H] | 3.459 |
| C-N | CC(=O)C[NH] + CC(=O)O[CH]C(=O)O | 3.459 |
| C-N | [CH2]C(C)=O + CC(=O)OC([NH])C(=O)O | 3.514 |
| C-H | CC(=O)CN[C](OC(C)=O)C(=O)O + [H] | 3.675 |
| C-C | CC(=O)CN[CH]OC(C)=O + O=[C]O | 3.719 |
| C-C | [CH3] + CC(=O)OC(NC[C]=O)C(=O)O | 3.746 |
| C-C | CC(=O)CNC(O[C]=O)C(=O)O + [CH3] | 4.111 |
| C-H | [CH2]C(=O)CNC(OC(C)=O)C(=O)O + [H] | 4.182 |
| C-O | CC(=O)CNC([O])C(=O)O + C[C]=O | 4.268 |
| C-H | [CH2]C(=O)OC(NCC(C)=O)C(=O)O + [H] | 4.331 |
| N-H | CC(=O)C[N]C(OC(C)=O)C(=O)O + [H] | 4.357 |
| C-O | CC(=O)CNC([C]=O)OC(C)=O + [OH] | 4.763 |